Calculated geometry and vibrations (isolated molecules, Å, at the energy minimum)

**COC(=O)[C@H]1[C@@H](O)CC[C@]1(OC)C(=O)n1cnnc1, C11H15N3O5**

34
COC(=O)[C@H]1[C@@H](O)CC[C@]1(OC)C(=O)n1cnnc1
C -0.88 -0.76 -3.22
O -0.22 -0.08 -2.15
C -1.02 0.59 -1.32
O -2.21 0.69 -1.47
C -0.23 1.19 -0.19
C -0.92 2.29 0.62
O -2.25 1.97 0.97
C -0.09 2.31 1.89
C 0.09 0.83 2.22
C 0.23 0.11 0.87
O -0.46 -1.12 0.75
C -1.75 -1.25 1.35
C 1.70 -0.17 0.59
O 2.55 0.59 0.99
N 2.09 -1.27 -0.20
C 1.42 -2.29 -0.85
N 2.24 -3.02 -1.53
N 3.52 -2.50 -1.36
C 3.41 -1.48 -0.57
H -1.63 -1.44 -2.83
H -0.10 -1.31 -3.74
H -1.35 -0.04 -3.89
H 0.68 1.63 -0.62
H -0.89 3.25 0.08
H -2.70 1.71 0.16
H 0.88 2.77 1.69
H -0.59 2.87 2.68
H 0.94 0.64 2.86
H -0.81 0.47 2.72
H -1.66 -1.45 2.42
H -2.21 -2.10 0.87
H -2.36 -0.36 1.20
H 0.36 -2.43 -0.77
H 4.21 -0.84 -0.23

Frequencies (harmonic, cm-1): 27, 44, 54, 81, 86, 113, 139, 146, 163, 169, 176, 195, 205, 223, 251, 299, 303, 352, 357, 375, 405, 445, 446, 562, 593, 612, 621, 630, 668, 690, 759, 778, 810, 842, 855, 860, 886, 918, 937, 947, 965, 975, 991, 1020, 1053, 1055, 1057, 1081, 1115, 1139, 1168, 1185, 1190, 1208, 1220, 1227, 1232, 1237, 1256, 1270, 1279, 1312, 1336, 1347, 1356, 1382, 1389, 1412, 1443, 1477, 1483, 1488, 1494, 1497, 1506, 1507, 1527, 1530, 1547, 1768, 1773, 3037, 3045, 3068, 3069, 3074, 3105, 3128, 3131, 3155, 3158, 3161, 3189, 3296, 3344, 3735
Zero-point energy: 170.4 kcal/mol
Entropy at 298.15 K (vibrations below 60 cm^-1 counted as 60): 567.0 J/(mol K)
Rotational constants (GHz): 0.603, 0.343, 0.273

**COC(=O)[C@H]1[C@H](NN)[C@@H](O)CN[C@@H]1OC(=O)[C@H]1[C@@H](O)[C@@H]1[N+](=O)[O-], C11H18N4O8**

41
COC(=O)[C@H]1[C@H](NN)[C@@H](O)CN[C@@H]1OC(=O)[C@H]1[C@@H](O)[C@@H]1[N+](=O)[O-]
C -0.25 -2.73 -3.99
O -0.26 -1.77 -2.92
C 0.09 -2.27 -1.73
O 0.35 -3.43 -1.54
C 0.08 -1.25 -0.61
C 1.47 -1.23 0.07
N 1.48 -0.64 1.41
N 0.64 -1.30 2.36
C 2.47 -0.45 -0.77
O 2.65 -1.21 -1.96
C 1.93 0.94 -1.10
N 0.63 0.92 -1.75
C -0.37 0.15 -1.07
O -0.72 0.93 0.11
C -1.90 0.63 0.66
O -2.63 -0.25 0.27
C -2.24 1.48 1.83
C -1.29 1.75 2.99
O 0.01 1.31 3.00
C -1.60 2.83 2.01
N -2.46 3.93 2.45
O -2.18 5.05 2.04
O -3.40 3.66 3.19
H -0.95 -3.53 -3.79
H 0.75 -3.15 -4.09
H -0.53 -2.18 -4.88
H -0.66 -1.63 0.08
H 1.81 -2.26 0.15
H 1.14 0.31 1.37
H 1.20 -1.98 2.85
H -0.12 -1.80 1.91
H 3.40 -0.37 -0.21
H 3.36 -0.81 -2.47
H 1.86 1.53 -0.19
H 2.63 1.46 -1.76
H 0.71 0.55 -2.69
H -1.25 0.07 -1.69
H -3.28 1.41 2.12
H -1.79 1.82 3.94
H 0.05 0.34 3.08
H -0.83 3.15 1.33

Frequencies (harmonic, cm-1): 38, 45, 56, 64, 79, 89, 104, 115, 125, 135, 148, 162, 182, 183, 194, 222, 232, 245, 246, 265, 295, 322, 335, 362, 373, 382, 387, 412, 442, 465, 505, 518, 545, 563, 633, 660, 690, 721, 722, 747, 778, 797, 809, 832, 852, 858, 877, 910, 919, 942, 949, 969, 991, 1004, 1011, 1037, 1041, 1066, 1070, 1087, 1105, 1122, 1128, 1154, 1175, 1179, 1185, 1191, 1219, 1221, 1226, 1257, 1281, 1290, 1295, 1300, 1304, 1313, 1343, 1359, 1372, 1383, 1388, 1402, 1408, 1418, 1426, 1445, 1477, 1486, 1494, 1496, 1503, 1508, 1588, 1608, 1682, 1775, 1795, 3043, 3054, 3068, 3069, 3080, 3093, 3134, 3152, 3154, 3181, 3215, 3251, 3437, 3454, 3528, 3558, 3560, 3841
Zero-point energy: 205.8 kcal/mol
Entropy at 298.15 K (vibrations below 60 cm^-1 counted as 60): 649.3 J/(mol K)
Rotational constants (GHz): 0.510, 0.150, 0.143

**COC(=O)[C@H]1[C@](C)(C(F)(F)F)[C@@]1(OC)SC, C9H13F3O3S**

29
COC(=O)[C@H]1[C@](C)(C(F)(F)F)[C@@]1(OC)SC
C 2.22 0.07 3.24
O 1.02 0.12 2.44
C 1.13 0.86 1.33
O 2.13 1.46 1.01
C -0.16 0.85 0.58
C -0.20 0.94 -0.92
C 1.06 1.05 -1.75
C -1.33 1.75 -1.51
F -1.82 1.17 -2.61
F -2.34 1.97 -0.67
F -0.88 2.96 -1.89
C -0.58 -0.36 -0.24
O -1.92 -0.68 -0.28
C -2.40 -1.24 0.94
S 0.54 -1.75 -0.26
C 0.17 -2.33 -1.92
H 2.50 1.07 3.56
H 3.03 -0.36 2.66
H 1.97 -0.55 4.09
H -0.98 1.31 1.11
H 0.83 0.86 -2.80
H 1.49 2.05 -1.66
H 1.80 0.33 -1.41
H -2.28 -0.54 1.76
H -3.46 -1.45 0.78
H -1.87 -2.17 1.17
H -0.90 -2.45 -2.04
H 0.66 -3.30 -2.03
H 0.56 -1.64 -2.67

Frequencies (harmonic, cm-1): 32, 57, 68, 84, 90, 98, 111, 139, 146, 157, 174, 181, 210, 216, 239, 265, 276, 299, 321, 335, 346, 379, 439, 471, 537, 557, 590, 650, 686, 695, 735, 779, 786, 898, 940, 948, 981, 987, 996, 1048, 1060, 1102, 1129, 1160, 1178, 1185, 1186, 1193, 1215, 1219, 1232, 1248, 1324, 1349, 1358, 1426, 1445, 1473, 1477, 1482, 1491, 1497, 1497, 1504, 1507, 1511, 1517, 1798, 3025, 3054, 3059, 3067, 3096, 3142, 3150, 3150, 3157, 3160, 3168, 3178, 3184
Zero-point energy: 137.7 kcal/mol
Entropy at 298.15 K (vibrations below 60 cm^-1 counted as 60): 573.1 J/(mol K)
Rotational constants (GHz): 0.609, 0.399, 0.338

**COC(=O)[C@H]1[C@](OC)(SC)[C@]1(C)C(F)(F)F, C9H13F3O3S**

29
COC(=O)[C@H]1[C@](OC)(SC)[C@]1(C)C(F)(F)F
C 2.40 -0.05 -3.40
O 2.11 0.37 -2.06
C 1.10 -0.29 -1.47
O 0.49 -1.17 -2.01
C 0.89 0.24 -0.10
C -0.51 0.45 0.47
O -1.59 -0.03 -0.23
C -2.00 0.80 -1.32
S -0.76 2.01 1.30
C -2.19 1.55 2.31
C 0.37 -0.65 1.02
C -0.03 -2.08 0.77
C 1.04 -0.47 2.36
F 0.14 -0.54 3.36
F 1.71 0.66 2.51
F 1.92 -1.47 2.57
H 3.23 0.56 -3.72
H 1.53 0.11 -4.04
H 2.66 -1.11 -3.41
H 1.62 0.98 0.19
H -2.38 1.75 -0.96
H -2.78 0.25 -1.84
H -1.17 0.98 -2.00
H -2.98 1.16 1.68
H -1.91 0.83 3.06
H -2.53 2.47 2.79
H 0.85 -2.71 0.68
H -0.62 -2.16 -0.13
H -0.62 -2.44 1.62

Frequencies (harmonic, cm-1): 24, 57, 77, 87, 101, 115, 126, 136, 145, 157, 164, 176, 205, 218, 249, 256, 273, 291, 314, 337, 347, 369, 423, 474, 520, 576, 596, 643, 692, 734, 750, 786, 816, 888, 912, 955, 985, 992, 1005, 1042, 1069, 1086, 1123, 1141, 1179, 1184, 1186, 1198, 1209, 1219, 1230, 1236, 1343, 1351, 1358, 1425, 1449, 1472, 1477, 1482, 1493, 1496, 1497, 1502, 1508, 1514, 1514, 1792, 3032, 3057, 3063, 3066, 3103, 3135, 3148, 3152, 3159, 3159, 3182, 3203, 3204
Zero-point energy: 137.8 kcal/mol
Entropy at 298.15 K (vibrations below 60 cm^-1 counted as 60): 570.1 J/(mol K)
Rotational constants (GHz): 0.615, 0.403, 0.313

**COC(=O)[C@H]1[C@H](OCCCN)[C@]1(C(C)=O)C(F)(F)F, C11H16F3NO4**

35
COC(=O)[C@H]1[C@H](OCCCN)[C@]1(C(C)=O)C(F)(F)F
C -4.31 -1.76 -0.93
O -2.94 -1.85 -0.52
C -2.43 -0.72 -0.03
O -3.06 0.31 0.09
C -1.00 -0.88 0.33
C -0.04 0.20 -0.07
O 1.16 -0.21 -0.60
C 2.15 0.82 -0.51
C 3.41 0.30 -1.17
C 3.24 0.03 -2.65
N 2.94 1.28 -3.36
C -0.39 0.04 1.38
C -1.22 1.17 1.99
C -2.22 0.83 3.06
O -1.01 2.31 1.65
C 0.55 -0.62 2.35
F 1.31 -1.56 1.80
F -0.12 -1.20 3.36
F 1.37 0.29 2.90
H -4.57 -2.74 -1.31
H -4.42 -1.00 -1.71
H -4.94 -1.49 -0.09
H -0.61 -1.89 0.30
H -0.47 1.09 -0.51
H 2.33 1.07 0.54
H 1.79 1.71 -1.03
H 3.72 -0.62 -0.66
H 4.20 1.03 -1.02
H 4.13 -0.48 -3.03
H 2.39 -0.64 -2.80
H 3.76 1.86 -3.41
H 2.66 1.09 -4.31
H -2.96 1.61 3.11
H -2.69 -0.14 2.87
H -1.70 0.76 4.02

Frequencies (harmonic, cm-1): 21, 24, 26, 40, 62, 73, 84, 91, 95, 138, 155, 157, 159, 190, 204, 218, 228, 243, 256, 283, 311, 346, 348, 373, 405, 440, 500, 522, 544, 560, 600, 627, 660, 739, 756, 779, 790, 847, 884, 897, 951, 954, 977, 988, 1007, 1024, 1036, 1056, 1064, 1090, 1118, 1122, 1125, 1167, 1182, 1186, 1190, 1201, 1214, 1225, 1267, 1270, 1303, 1326, 1333, 1343, 1389, 1401, 1407, 1427, 1438, 1470, 1474, 1477, 1483, 1497, 1498, 1508, 1519, 1524, 1661, 1776, 1788, 2998, 3028, 3039, 3054, 3069, 3076, 3089, 3098, 3131, 3133, 3153, 3171, 3186, 3207, 3505, 3593
Zero-point energy: 172.5 kcal/mol
Entropy at 298.15 K (vibrations below 60 cm^-1 counted as 60): 632.0 J/(mol K)
Rotational constants (GHz): 0.430, 0.264, 0.206

**COC(=O)[C@H]1[C@H](OCCCN)[C@@]1(C(C)=O)C(F)(F)F, C11H16F3NO4**

35
COC(=O)[C@H]1[C@H](OCCCN)[C@@]1(C(C)=O)C(F)(F)F
C -4.36 0.92 -1.80
O -3.24 0.86 -0.91
C -2.19 0.19 -1.39
O -2.16 -0.35 -2.47
C -1.07 0.17 -0.40
C 0.34 0.10 -0.86
O 1.26 -0.66 -0.17
C 1.20 -2.03 -0.58
C 2.20 -2.84 0.22
C 1.82 -3.06 1.69
N 1.90 -1.92 2.58
C -0.15 1.35 -0.16
C 0.31 1.53 1.28
C 1.26 2.64 1.59
O -0.06 0.74 2.12
C -0.27 2.59 -1.00
F 0.91 3.17 -1.22
F -0.81 2.34 -2.20
F -1.05 3.51 -0.40
H -4.70 -0.08 -2.05
H -5.13 1.47 -1.26
H -4.08 1.44 -2.71
H -1.30 -0.32 0.54
H 0.49 0.18 -1.93
H 0.18 -2.40 -0.41
H 1.41 -2.10 -1.65
H 2.28 -3.82 -0.27
H 3.18 -2.37 0.15
H 0.81 -3.46 1.74
H 2.47 -3.84 2.09
H 2.83 -1.53 2.57
H 1.27 -1.18 2.28
H 0.81 3.61 1.36
H 2.15 2.55 0.99
H 1.51 2.59 2.65

Frequencies (harmonic, cm-1): 23, 32, 46, 54, 64, 75, 79, 88, 109, 118, 151, 160, 176, 185, 207, 220, 258, 264, 288, 292, 325, 328, 344, 384, 425, 435, 470, 506, 516, 562, 588, 610, 674, 701, 748, 799, 810, 853, 864, 883, 948, 958, 966, 989, 999, 1020, 1054, 1058, 1070, 1090, 1105, 1121, 1148, 1175, 1185, 1190, 1200, 1210, 1211, 1224, 1267, 1278, 1298, 1300, 1360, 1384, 1388, 1398, 1404, 1406, 1430, 1470, 1473, 1476, 1488, 1496, 1497, 1503, 1507, 1524, 1680, 1770, 1797, 2998, 3025, 3031, 3044, 3056, 3068, 3073, 3082, 3121, 3132, 3152, 3162, 3172, 3186, 3506, 3591
Zero-point energy: 172.4 kcal/mol
Entropy at 298.15 K (vibrations below 60 cm^-1 counted as 60): 628.7 J/(mol K)
Rotational constants (GHz): 0.499, 0.271, 0.218